## Isomers (calculated, isolated molecules, 298.15 K)

### C11H13NO2 (±3 kJ/mol)

isomer                           relative enthalpy (kJ/mol)
O=C(C[C@@H]1C[C@@H]1NO)c1ccccc1  245
O=C(c1ccccc1)N1CCCOC1            27
CC(C)(C)c1cc(O)cc2ocnc12         0
COC(=O)[C@@H]1Cc2ccccc2CN1       0
O=C(Nc1ccccc1)C1(O)CCC1          36

### C5H10BNO3 (±1.9 kJ/mol)

isomer                       relative enthalpy (kJ/mol)
N#CCC[C@@H](CO)B(O)O         18
CN(C)C(=C=O)CB(O)O           130
C=C(C)C[C@@H](N=O)B(O)O      255
CC(=O)CCC(=N)B(O)O           13
C=C[C@@H](OC(C)=N)B(O)O      71
CC(=O)C[C@@H]1N[C@@H]1B(O)O  84
C=CCC(=O)NCB(O)O             0
NC/C=C/[C@@H](C=O)B(O)O      79

### C3H5Cl2F (±1.2 kJ/mol)

isomer           relative enthalpy (kJ/mol)
FC(CCl)CCl       7
F[C@@H](Cl)CCCl  0
FC[C@@H](Cl)CCl  12

### C15H22O2 (±1.1 kJ/mol)

isomer                                               relative enthalpy (kJ/mol)
C=C[C@@]12C[C@@H]1CC[C@@H]2C[C@H]1CC[C@@H](C=O)OC1   3
C=C[C@@]12C[C@@H]1CC[C@@H]2C[C@@H]1CC[C@@H](C=O)OC1  0

### C5H11NO3S (±0.8 kJ/mol)

isomer                       relative enthalpy (kJ/mol)
CC(=O)NC[C@@H](O)[S@](C)=O   0
CC(=O)NC[C@@H](O)[S@@](C)=O  8

### C13H23NO2S (±1.1 kJ/mol)

isomer                                       relative enthalpy (kJ/mol)
O=S(=O)(C1CCCC1)[C@@H]1C[C@H]2CCNC[C@@H]2C1  1
O=S(=O)(C1CCCC1)[C@@H]1C[C@@H]2CCNC[C@H]2C1  1
O=S(=O)(C1CCCC1)[C@@H]1C[C@H]2CCNC[C@H]2C1   0
O=S(=O)(C1CCCC1)[C@H]1C[C@H]2CCNC[C@H]2C1    1